Bonds broken and formed (calculated, gas phase, 298.15 K, bond dissociation enthalpies in kcal/mol, from a machine-learned potential, ±0.5 kcal/mol)

OCc1ccc(O)nn1 + ClCl → Oc1ccc(C(O)Cl)nn1 + Cl: ΔH -33.2 kcal/mol
  broken: C-H in OCc1ccc(O)nn1 80.3, Cl-Cl in ClCl 57.8
  formed: C-Cl in Oc1ccc(C(O)Cl)nn1 68.3, H-Cl in Cl 103.0